Computed positions (Å), a relaxed molecule. Atoms in the order of the SMILES, hydrogens last

17
C5H8F3N
C -1.940 1.080 1.273
C -0.556 0.445 1.300
C -0.031 0.212 -0.086
N -0.512 -1.004 -0.759
C 0.895 -0.899 -0.371
C 1.937 -0.740 -1.430
F 3.054 -0.201 -0.932
F 1.522 0.044 -2.434
F 2.274 -1.918 -1.968
H -2.637 0.448 0.725
H -1.911 2.055 0.785
H -2.327 1.222 2.280
H 0.145 1.079 1.846
H -0.597 -0.516 1.815
H 0.077 1.092 -0.710
H -0.602 -0.837 -1.756
H 1.208 -1.562 0.425

Bonds of each atom but hydrogen, with their lengths:
C1: C2 1.523, H10 1.089, H11 1.091, H12 1.088
C2: C1 1.523, C3 1.500, H13 1.092, H14 1.091
C3: C2 1.500, N4 1.471, C5 1.474, H15 1.084
N4: C3 1.471, C5 1.463, H16 1.015
C5: C3 1.474, N4 1.463, C6 1.494, H17 1.082
C6: C5 1.494, F7 1.336, F8 1.340, F9 1.338
F7: C6 1.336
F8: C6 1.340
F9: C6 1.338

SMILES: CC[C@@H]1N[C@H]1C(F)(F)F